# Calculated reaction enthalpies from bond strengths (gas phase, 298.15 K, bond dissociation enthalpies in kcal/mol, ±0.5 kcal/mol)

O=C(O)c1cc(C(F)(F)F)n[nH]1 + ClCl (chlorine) → O=C(O)Cl + FC(F)(F)c1cc(Cl)[nH]n1
Broken: C-C in O=C(O)c1cc(C(F)(F)F)n[nH]1 113.8, Cl-Cl in ClCl (chlorine) 57.8
Formed: C-Cl in O=C(O)Cl 84.1, C-Cl in FC(F)(F)c1cc(Cl)[nH]n1 100.5
ΔH = 171.6 - 184.6 = -13.0 kcal/mol

O=C(O)c1cc(S)[nH]n1 + Cl (hydrogen chloride) → O=C(O)Cl + Sc1ccn[nH]1
Broken: C-C in O=C(O)c1cc(S)[nH]n1 109.9, Cl-H in Cl (hydrogen chloride) 103.0
Formed: C-Cl in O=C(O)Cl 84.1, C-H in Sc1ccn[nH]1 117.1
ΔH = 212.9 - 201.2 = 11.7 kcal/mol

O=C(O)c1cc([N+](=O)[O-])[nH]n1 + CCl (chloromethane) → Cn1nc(C(=O)O)cc1[N+](=O)[O-] + Cl (hydrogen chloride)
Broken: N-H in O=C(O)c1cc([N+](=O)[O-])[nH]n1 115.3, C-Cl in CCl (chloromethane) 83.6
Formed: N-C in Cn1nc(C(=O)O)cc1[N+](=O)[O-] 100.9, H-Cl in Cl (hydrogen chloride) 103.0
ΔH = 198.9 - 203.9 = -5.0 kcal/mol

O=Cc1cc(Br)n[nH]1 + CCl (chloromethane) → CBr (bromomethane) + O=Cc1cc(Cl)n[nH]1
Broken: Br-C in O=Cc1cc(Br)n[nH]1 84.6, C-Cl in CCl (chloromethane) 83.6
Formed: Br-C in CBr (bromomethane) 70.2, C-Cl in O=Cc1cc(Cl)n[nH]1 99.6
ΔH = 168.2 - 169.8 = -1.6 kcal/mol

O=Cc1cc(C(=O)O)n[nH]1 + OO (hydrogen peroxide) → O=C(O)O + O=Cc1cc(O)n[nH]1
Broken: C-C in O=Cc1cc(C(=O)O)n[nH]1 110.1, O-O in OO (hydrogen peroxide) 50.1
Formed: C-O in O=C(O)O 111.2, C-O in O=Cc1cc(O)n[nH]1 117.9
ΔH = 160.2 - 229.1 = -68.9 kcal/mol

O=Cc1cc(S)[nH]n1 + CCl (chloromethane) → Cc1cc(S)[nH]n1 + O=CCl
Broken: C-C in O=Cc1cc(S)[nH]n1 103.5, C-Cl in CCl (chloromethane) 83.6
Formed: C-C in Cc1cc(S)[nH]n1 109.3, C-Cl in O=CCl 82.9
ΔH = 187.1 - 192.2 = -5.1 kcal/mol